Molecules in contact (computed, gas phase, best geometry found, against the relaxed molecules far apart, from a machine-learned potential, ±0.4 kJ/mol)

pair: binding energy (kJ/mol) | closest contact
F/C=C/OCBr with N#Cc1ccccc1 (benzonitrile): 12 | H···N 2.55 Å